**Bonds broken and formed, computed (isolated molecules, 298.15 K, bond dissociation enthalpies in kcal/mol, ±0.5 kcal/mol)**

O=[N+]([O-])c1c[nH]c2cc(S)ccc12 + C -> C[N+](=O)[O-] + Sc1ccc2cc[nH]c2c1
Broken: N-C in O=[N+]([O-])c1c[nH]c2cc(S)ccc12 81.0, C-H in C 104.7
Formed: N-C in C[N+](=O)[O-] 60.5, C-H in Sc1ccc2cc[nH]c2c1 120.0
ΔH = 185.7 - 180.5 = 5.2 kcal/mol

CC(O)=CCl + [H][H] -> Cl + C=C(C)O
Broken: Cl-C in CC(O)=CCl 98.7, H-H in [H][H] 104.1
Formed: Cl-H in Cl 103.0, C-H in C=C(C)O 113.5
ΔH = 202.8 - 216.5 = -13.7 kcal/mol